Calculated conformers (gas phase, atoms numbered as in the SMILES, hydrogens last, from a machine-learned potential, ±0.004 eV)

C=C[C@@H](C[C@H](C=C)c1ccccc1)OC(F)(F)F

conformer: shape | ΔE (eV)
1: C1-C2-C3-C4 111°; C2-C3-C4-C5 -173°; C3-C4-C5-C6 -175°; C4-C5-C6-C7 -4°; C4-C5-C8-C9 65° | 0.000
2: C1-C2-C3-C4 115°; C2-C3-C4-C5 -173°; C3-C4-C5-C6 -175°; C4-C5-C6-C7 114°; C4-C5-C8-C9 -126° | 0.010
3: C1-C2-C3-C4 -113°; C2-C3-C4-C5 -167°; C3-C4-C5-C6 -173°; C4-C5-C6-C7 116°; C4-C5-C8-C9 57° | 0.018
4: C1-C2-C3-C4 118°; C2-C3-C4-C5 -67°; C3-C4-C5-C6 -66°; C4-C5-C6-C7 117°; C4-C5-C8-C9 50° | 0.044
5: C1-C2-C3-C4 3°; C2-C3-C4-C5 -173°; C3-C4-C5-C6 -175°; C4-C5-C6-C7 115°; C4-C5-C8-C9 -129° | 0.060

C=C[C@H](C[C@H](C=C)OC(F)(F)F)c1ccccc1

1: C1-C2-C3-C4 3°; C2-C3-C4-C5 179°; C3-C4-C5-C6 -65°; C4-C5-C6-C7 120°; C4-C5-O8-C9 -114° | 0.000
2: C1-C2-C3-C4 -114°; C2-C3-C4-C5 70°; C3-C4-C5-C6 -172°; C4-C5-C6-C7 116°; C4-C5-O8-C9 -145° | 0.012
3: C1-C2-C3-C4 -116°; C2-C3-C4-C5 71°; C3-C4-C5-C6 -168°; C4-C5-C6-C7 -113°; C4-C5-O8-C9 -139° | 0.019
4: C1-C2-C3-C4 10°; C2-C3-C4-C5 71°; C3-C4-C5-C6 -171°; C4-C5-C6-C7 120°; C4-C5-O8-C9 -139° | 0.027
5: C1-C2-C3-C4 128°; C2-C3-C4-C5 -180°; C3-C4-C5-C6 -60°; C4-C5-C6-C7 -116°; C4-C5-O8-C9 -112° | 0.033

C=C[C@@H](C[C@H](C=C)c1ccccc1)SC

1: C1-C2-C3-C4 127°; C2-C3-C4-C5 -175°; C3-C4-C5-C6 179°; C4-C5-C6-C7 0°; C4-C5-C8-C9 71° | 0.000
2: C1-C2-C3-C4 129°; C2-C3-C4-C5 -65°; C3-C4-C5-C6 -66°; C4-C5-C6-C7 116°; C4-C5-C8-C9 -127° | 0.036
3: C1-C2-C3-C4 -11°; C2-C3-C4-C5 -176°; C3-C4-C5-C6 180°; C4-C5-C6-C7 114°; C4-C5-C8-C9 60° | 0.044
4: C1-C2-C3-C4 116°; C2-C3-C4-C5 -177°; C3-C4-C5-C6 -177°; C4-C5-C6-C7 -3°; C4-C5-C8-C9 70° | 0.089
5: C1-C2-C3-C4 -136°; C2-C3-C4-C5 -173°; C3-C4-C5-C6 -177°; C4-C5-C6-C7 113°; C4-C5-C8-C9 -116° | 0.100

C=C[C@@H](C[C@H](C=C)c1ccco1)C(=C)C

1: C1-C2-C3-C4 119°; C2-C3-C4-C5 -178°; C3-C4-C5-C6 -177°; C4-C5-C6-C7 114°; C4-C5-C8-C9 -123° | 0.000
2: C1-C2-C3-C4 119°; C2-C3-C4-C5 -178°; C3-C4-C5-C6 -176°; C4-C5-C6-C7 -3°; C4-C5-C8-C9 -122° | 0.025
3: C1-C2-C3-C4 -6°; C2-C3-C4-C5 -175°; C3-C4-C5-C6 -173°; C4-C5-C6-C7 -5°; C4-C5-C8-C9 87° | 0.046
4: C1-C2-C3-C4 122°; C2-C3-C4-C5 -62°; C3-C4-C5-C6 -65°; C4-C5-C6-C7 118°; C4-C5-C8-C9 -122° | 0.046
5: C1-C2-C3-C4 -12°; C2-C3-C4-C5 -72°; C3-C4-C5-C6 -68°; C4-C5-C6-C7 114°; C4-C5-C8-C9 -120° | 0.049

C=C[C@H](C[C@H](C=C)c1ccccc1)c1ccco1

1: C1-C2-C3-C4 -119°; C2-C3-C4-C5 65°; C3-C4-C5-C6 -179°; C4-C5-C6-C7 116°; C4-C5-C8-C9 57° | 0.000
2: C1-C2-C3-C4 -114°; C2-C3-C4-C5 178°; C3-C4-C5-C6 -64°; C4-C5-C6-C7 115°; C4-C5-C8-C9 57° | 0.010
3: C1-C2-C3-C4 3°; C2-C3-C4-C5 177°; C3-C4-C5-C6 -63°; C4-C5-C6-C7 117°; C4-C5-C8-C9 -118° | 0.031
4: C1-C2-C3-C4 14°; C2-C3-C4-C5 68°; C3-C4-C5-C6 -178°; C4-C5-C6-C7 -2°; C4-C5-C8-C9 70° | 0.059
5: C1-C2-C3-C4 -116°; C2-C3-C4-C5 175°; C3-C4-C5-C6 -64°; C4-C5-C6-C7 113°; C4-C5-C8-C9 -115° | 0.063

C=C[C@@H](C[C@H](C=C)c1cccs1)C(=O)OC

1: C1-C2-C3-C4 119°; C2-C3-C4-C5 -179°; C3-C4-C5-C6 -175°; C4-C5-C6-C7 -4°; C4-C5-C8-C9 -101° | 0.000
2: C1-C2-C3-C4 -6°; C2-C3-C4-C5 -176°; C3-C4-C5-C6 177°; C4-C5-C6-C7 114°; C4-C5-C8-C9 -118° | 0.003
3: C1-C2-C3-C4 -5°; C2-C3-C4-C5 -176°; C3-C4-C5-C6 176°; C4-C5-C6-C7 -1°; C4-C5-C8-C9 73° | 0.022
4: C1-C2-C3-C4 104°; C2-C3-C4-C5 47°; C3-C4-C5-C6 -177°; C4-C5-C6-C7 115°; C4-C5-C8-C9 51° | 0.051
5: C1-C2-C3-C4 117°; C2-C3-C4-C5 -72°; C3-C4-C5-C6 -71°; C4-C5-C6-C7 -9°; C4-C5-C8-C9 89° | 0.060